**Isomers of C4H9BO4S, computed (isolated molecules, 298.15 K, from a machine-learned potential, ±0.2 kcal/mol)**

| isomer | enthalpy above the lowest of these (kcal/mol) |
| --- | --- |
| C[S@@](=O)C[C@@H](C=O)B(O)O | 0.0 |
| C[S@@](=O)C[C@H](C=O)B(O)O | 3.0 |